Vibrations (calculated, gas phase, harmonic)

**CS[C@@H](Br)[C@H](C)c1nc(C)c(N(C)c2nnno2)o1, C10H14BrN5O2S**

Frequencies (harmonic, cm-1): 12, 17, 35, 50, 59, 68, 81, 86, 115, 134, 152, 162, 166, 175, 208, 223, 231, 239, 256, 275, 294, 312, 385, 401, 407, 495, 537, 566, 624, 634, 650, 664, 702, 720, 733, 753, 767, 833, 863, 918, 982, 987, 992, 1004, 1011, 1025, 1041, 1068, 1076, 1090, 1128, 1150, 1154, 1162, 1201, 1213, 1260, 1302, 1314, 1341, 1352, 1360, 1394, 1427, 1429, 1438, 1458, 1465, 1473, 1486, 1490, 1496, 1498, 1502, 1508, 1519, 1603, 1642, 1724, 3047, 3048, 3051, 3057, 3058, 3116, 3124, 3138, 3139, 3141, 3142, 3143, 3154, 3171
Zero-point energy: 654 kJ/mol
Entropy at 298.15 K (vibrations below 60 cm^-1 counted as 60): 634.1 J/(mol K)
Rotational constants (GHz): 0.707, 0.127, 0.123

**CS[C@@H](Br)OCc1nnc2cccc([C@@H](CO)c3cc[nH]c3)c2n1, C16H17BrN4O2S**

Frequencies (harmonic, cm-1): 9, 18, 26, 38, 51, 62, 81, 108, 118, 136, 144, 156, 166, 181, 187, 210, 224, 234, 256, 299, 305, 323, 334, 368, 427, 440, 488, 497, 512, 516, 538, 558, 590, 616, 621, 639, 650, 661, 711, 716, 720, 731, 757, 787, 790, 824, 837, 853, 856, 879, 904, 935, 945, 956, 983, 992, 998, 1000, 1026, 1036, 1059, 1071, 1085, 1091, 1094, 1120, 1140, 1145, 1160, 1192, 1210, 1225, 1255, 1258, 1266, 1281, 1290, 1313, 1317, 1339, 1342, 1366, 1371, 1397, 1417, 1426, 1442, 1471, 1477, 1484, 1494, 1497, 1504, 1514, 1521, 1525, 1584, 1607, 1622, 1647, 2997, 3013, 3020, 3051, 3063, 3070, 3074, 3148, 3163, 3175, 3199, 3216, 3236, 3272, 3289, 3588, 3692
Zero-point energy: 831 kJ/mol
Entropy at 298.15 K (vibrations below 60 cm^-1 counted as 60): 663.2 J/(mol K)
Rotational constants (GHz): 0.287, 0.126, 0.102

**CS[C@@H](Br)OCc1nnc2cccc([C@H](CO)c3cc[nH]c3)c2n1, C16H17BrN4O2S**

Frequencies (harmonic, cm-1): 25, 29, 41, 51, 64, 85, 88, 105, 112, 128, 138, 148, 159, 174, 181, 207, 216, 248, 270, 291, 308, 321, 340, 377, 416, 436, 461, 486, 504, 515, 520, 542, 579, 583, 644, 650, 666, 681, 718, 728, 730, 734, 780, 784, 792, 804, 819, 865, 867, 871, 902, 908, 943, 946, 961, 977, 978, 986, 1009, 1013, 1025, 1062, 1077, 1083, 1089, 1101, 1121, 1126, 1160, 1164, 1193, 1214, 1254, 1264, 1286, 1292, 1300, 1308, 1337, 1347, 1351, 1361, 1366, 1397, 1407, 1425, 1428, 1434, 1469, 1477, 1484, 1488, 1489, 1509, 1513, 1522, 1564, 1604, 1620, 1649, 3021, 3046, 3057, 3083, 3096, 3138, 3142, 3148, 3150, 3192, 3205, 3215, 3240, 3268, 3274, 3684, 3793
Zero-point energy: 832 kJ/mol
Entropy at 298.15 K (vibrations below 60 cm^-1 counted as 60): 663.0 J/(mol K)
Rotational constants (GHz): 0.289, 0.126, 0.099

**CS[C@@H](Br)c1cnnc(S)c1, C6H7BrN2S2**

Frequencies (harmonic, cm-1): 21, 66, 76, 110, 166, 172, 177, 227, 252, 273, 281, 336, 431, 444, 553, 606, 648, 728, 738, 756, 800, 908, 913, 930, 948, 980, 1000, 1023, 1092, 1132, 1182, 1204, 1225, 1302, 1357, 1396, 1431, 1472, 1489, 1570, 1629, 2709, 3049, 3113, 3143, 3154, 3186, 3193
Zero-point energy: 321 kJ/mol
Entropy at 298.15 K (vibrations below 60 cm^-1 counted as 60): 465.6 J/(mol K)
Rotational constants (GHz): 0.959, 0.328, 0.315

**CS[C@@](C#N)(C#CC(N)=O)S(=O)(=O)c1noc(OC(F)(F)F)n1, C9H5F3N4O5S2**

Frequencies (harmonic, cm-1): 11, 29, 38, 47, 49, 61, 72, 81, 86, 88, 124, 130, 152, 159, 176, 182, 206, 217, 253, 282, 290, 326, 335, 347, 363, 394, 397, 420, 451, 452, 471, 506, 548, 563, 575, 598, 606, 616, 624, 705, 716, 725, 754, 758, 783, 812, 816, 920, 946, 981, 993, 1007, 1017, 1077, 1117, 1189, 1193, 1204, 1298, 1320, 1332, 1359, 1363, 1385, 1436, 1467, 1493, 1515, 1631, 1646, 1765, 2291, 2302, 3060, 3154, 3181, 3567, 3718
Zero-point energy: 415 kJ/mol
Entropy at 298.15 K (vibrations below 60 cm^-1 counted as 60): 680.0 J/(mol K)
Rotational constants (GHz): 0.334, 0.152, 0.127

**CS[C@@](C#N)(ON[C@@]1([Si](C)(C)C)CCOS1)n1cnnc1C, C12H21N5O2S2Si**

Frequencies (harmonic, cm-1): 21, 24, 30, 40, 52, 58, 83, 90, 104, 116, 123, 132, 138, 147, 151, 167, 177, 180, 188, 192, 207, 221, 227, 245, 259, 269, 270, 311, 314, 327, 373, 384, 424, 461, 493, 505, 511, 580, 615, 637, 651, 668, 685, 685, 703, 706, 724, 730, 731, 764, 771, 794, 838, 852, 867, 868, 870, 906, 930, 938, 957, 980, 989, 998, 1007, 1015, 1029, 1047, 1050, 1075, 1111, 1127, 1174, 1230, 1241, 1250, 1261, 1292, 1296, 1302, 1330, 1346, 1361, 1380, 1398, 1425, 1454, 1455, 1459, 1465, 1466, 1474, 1475, 1480, 1485, 1489, 1496, 1497, 1506, 1536, 1575, 2283, 3022, 3030, 3031, 3033, 3046, 3057, 3072, 3103, 3107, 3109, 3112, 3114, 3121, 3127, 3127, 3138, 3143, 3158, 3162, 3272, 3437
Zero-point energy: 875 kJ/mol
Entropy at 298.15 K (vibrations below 60 cm^-1 counted as 60): 730.8 J/(mol K)
Rotational constants (GHz): 0.325, 0.186, 0.157